**Enthalpies of homolysis (computed, gas phase, 298.15 K, from a machine-learned potential, ±0.6 kcal/mol)**

OCC(NO)c1ccc2nncnc2c1

bond	radicals formed	enthalpy of homolysis (kcal/mol)
C-N	OC[CH]c1ccc2nncnc2c1 + [NH]O	58.5
N-O	[NH]C(CO)c1ccc2nncnc2c1 + hydroxyl radical ([OH])	62.7
C-C	[CH2]O + ON[CH]c1ccc2nncnc2c1	69.2
O-H	[O]NC(CO)c1ccc2nncnc2c1 + hydrogen atom ([H])	74.7
N-H	OCC([N]O)c1ccc2nncnc2c1 + hydrogen atom ([H])	81.8
C-H	OC[C](NO)c1ccc2nncnc2c1 + hydrogen atom ([H])	84.5
C-H	O[CH]C(NO)c1ccc2nncnc2c1 + hydrogen atom ([H])	93.7
C-O	hydroxyl radical ([OH]) + [CH2]C(NO)c1ccc2nncnc2c1	94.4
C-C	OC[CH]NO + [c]1ccc2nncnc2c1	98.0
O-H	[O]CC(NO)c1ccc2nncnc2c1 + hydrogen atom ([H])	104.8
C-H	OCC(NO)c1ccc2nn[c]nc2c1 + hydrogen atom ([H])	110.2
C-H	OCC(NO)c1[c]cc2nncnc2c1 + hydrogen atom ([H])	113.5
C-H	OCC(NO)c1[c]c2ncnnc2cc1 + hydrogen atom ([H])	114.0
C-H	OCC(NO)c1c[c]c2nncnc2c1 + hydrogen atom ([H])	115.0

OCC(O)c1ccc(C(F)(F)F)nc1

bond	radicals formed	enthalpy of homolysis (kcal/mol)
C-C	[CH2]O + O[CH]c1ccc(C(F)(F)F)nc1	72.7
C-O	OC[CH]c1ccc(C(F)(F)F)nc1 + hydroxyl radical ([OH])	86.0
C-H	OC[C](O)c1ccc(C(F)(F)F)nc1 + hydrogen atom ([H])	86.5
C-H	O[CH]C(O)c1ccc(C(F)(F)F)nc1 + hydrogen atom ([H])	96.4
C-O	hydroxyl radical ([OH]) + [CH2]C(O)c1ccc(C(F)(F)F)nc1	96.9
C-C	O[CH]CO + FC(F)(F)c1cc[c]cn1	100.2
C-C	OCC(O)c1cc[c]nc1 + F[C](F)F	104.7
O-H	[O]CC(O)c1ccc(C(F)(F)F)nc1 + hydrogen atom ([H])	106.0
O-H	[O]C(CO)c1ccc(C(F)(F)F)nc1 + hydrogen atom ([H])	107.1
C-H	OCC(O)c1[c]nc(C(F)(F)F)cc1 + hydrogen atom ([H])	107.2
C-H	OCC(O)c1[c]cc(C(F)(F)F)nc1 + hydrogen atom ([H])	112.9
C-H	OCC(O)c1c[c]c(C(F)(F)F)nc1 + hydrogen atom ([H])	114.3
C-F	OCC(O)c1ccc([C](F)F)nc1 + fluorine atom ([F])	121.3

OCC1(B(O)O)CCC(COC2Cc3ccccc3N2)C1

bond	radicals formed	enthalpy of homolysis (kcal/mol)
C-C	[CH2]O + OB(O)[C]1CCC(COC2Cc3ccccc3N2)C1	81.6
C-O	[O]CC1CCC(CO)(B(O)O)C1 + [CH]1Cc2ccccc2N1	86.6
C-C	OCC1(B(O)O)C[CH]CC1 + [CH2]OC1Cc2ccccc2N1	87.5
C-O	[CH2]C1CCC(CO)(B(O)O)C1 + [O]C1Cc2ccccc2N1	90.0
C-H	OCC1(B(O)O)CCC(COC2[CH]c3ccccc3N2)C1 + hydrogen atom ([H])	90.1
N-H	OCC1(B(O)O)CCC(COC2Cc3ccccc3[N]2)C1 + hydrogen atom ([H])	90.3
C-H	OCC1(B(O)O)CCC(CO[C]2Cc3ccccc3N2)C1 + hydrogen atom ([H])	97.6
C-H	OCC1(B(O)O)CCC([CH]OC2Cc3ccccc3N2)C1 + hydrogen atom ([H])	98.5
C-H	OCC1(B(O)O)[CH]CC(COC2Cc3ccccc3N2)C1 + hydrogen atom ([H])	99.0
C-H	O[CH]C1(B(O)O)CCC(COC2Cc3ccccc3N2)C1 + hydrogen atom ([H])	99.2
C-O	hydroxyl radical ([OH]) + [CH2]C1(B(O)O)CCC(COC2Cc3ccccc3N2)C1	100.5
C-H	OCC1(B(O)O)CC[C](COC2Cc3ccccc3N2)C1 + hydrogen atom ([H])	100.5
C-H	OCC1(B(O)O)[CH]C(COC2Cc3ccccc3N2)CC1 + hydrogen atom ([H])	100.8
C-H	OCC1(B(O)O)C[CH]C(COC2Cc3ccccc3N2)C1 + hydrogen atom ([H])	101.1
C-B	OC[C]1CCC(COC2Cc3ccccc3N2)C1 + O[B]O	104.2
O-H	[O]CC1(B(O)O)CCC(COC2Cc3ccccc3N2)C1 + hydrogen atom ([H])	108.8
C-H	OCC1(B(O)O)CCC(COC2Cc3[c]cccc3N2)C1 + hydrogen atom ([H])	116.1
C-H	OCC1(B(O)O)CCC(COC2Cc3cc[c]cc3N2)C1 + hydrogen atom ([H])	116.1
C-H	OCC1(B(O)O)CCC(COC2Cc3c[c]ccc3N2)C1 + hydrogen atom ([H])	117.0
C-H	OCC1(B(O)O)CCC(COC2Cc3ccc[c]c3N2)C1 + hydrogen atom ([H])	117.2
O-H	[O]B(O)C1(CO)CCC(COC2Cc3ccccc3N2)C1 + hydrogen atom ([H])	118.4
B-O	O[B]C1(CO)CCC(COC2Cc3ccccc3N2)C1 + hydroxyl radical ([OH])	153.8